Computed reaction enthalpies from bond strengths (isolated molecules, 298.15 K, bond dissociation enthalpies in kcal/mol, machine-learned potential, ±0.8 kcal/mol):

C=C(OC(=O)c1cnccn1)c1cccc2c1C(CC)C2 + ClCl (chlorine) → C=C(OC(=O)c1cnccn1)c1cccc2c1C(CCCl)C2 + Cl (hydrogen chloride); broken C-H in C=C(OC(=O)c1cnccn1)c1cccc2c1C(CC)C2 101.6, Cl-Cl in ClCl (chlorine) 57.8; formed C-Cl in C=C(OC(=O)c1cnccn1)c1cccc2c1C(CCCl)C2 84.9, H-Cl in Cl (hydrogen chloride) 103.0; ΔH 159.4 - 187.9 = -28.5 kcal/mol